Geometry (computed, gas phase, Å, at the energy minimum)

45
C15H24N6
H -2.085 2.921 2.344
H 2.823 1.940 -2.557
C -3.136 -2.655 0.304
N -2.500 1.856 0.542
H -2.973 -2.280 -0.696
H -0.958 -2.921 0.634
H 1.365 -1.470 1.080
H -3.799 0.302 0.175
N -1.184 -0.076 2.253
H 1.035 -2.365 -2.039
C 2.067 -2.089 -1.826
C 2.133 2.196 -0.536
H -1.472 -0.583 0.198
C 2.103 -0.987 -0.752
H 3.113 -0.943 -0.324
C -2.028 -0.477 1.134
H 2.194 -1.051 -3.841
C 0.712 0.425 0.686
C 2.774 1.353 -1.637
H 2.664 -2.984 -1.667
C -2.672 -1.798 1.449
C -1.924 -3.050 1.103
C 2.029 0.059 -1.873
H -3.628 0.763 1.884
C 1.852 1.456 0.776
H -2.012 -3.892 1.771
N -1.383 3.708 0.483
C -3.096 0.597 0.949
H 2.757 0.978 1.163
H -4.042 -3.227 0.434
N -1.521 3.198 -0.768
H 1.557 2.207 1.514
H 3.670 -0.999 -2.857
H 0.979 0.248 -2.119
H 0.597 0.592 2.895
H -3.262 -1.813 2.356
C 0.007 0.310 2.022
N 1.070 -0.942 0.268
H 2.774 3.053 -0.324
N -2.181 2.087 -0.744
H 3.805 1.109 -1.361
H -0.002 0.812 -0.047
H 1.186 2.606 -0.899
C 2.581 -1.026 -2.826
C -1.993 2.855 1.276
SMILES: C(=N/[C@H](Cn1cnnn1)C1CC1)/[C@H]1CCC[C@H]2CC[C@@H]2N1

45
C15H24N6
C 2.593 -1.366 1.893
N -2.871 -0.024 2.284
C 1.270 -1.660 3.549
H 0.786 -1.217 4.415
N 0.152 -1.366 1.262
H -2.683 0.667 -3.780
H -0.913 1.295 -1.363
H 3.917 0.313 1.653
H 1.351 -0.276 -1.717
C 1.529 -0.641 -0.703
H 1.125 0.163 2.383
N -1.713 -0.672 -1.670
H 3.174 -0.617 3.864
N -2.152 1.129 2.319
H -1.139 3.212 -2.906
C -0.875 -1.217 -0.881
H -0.894 -2.306 -0.831
C 3.452 -0.458 1.034
H -2.054 2.998 -4.465
H -0.762 -1.267 1.694
H 0.327 1.269 -3.482
H 0.947 -2.694 3.432
N -2.176 1.722 1.172
C -1.488 2.535 -3.672
C 2.628 0.225 -0.067
H 2.512 -2.357 1.441
H 3.418 -2.372 3.752
C -1.869 1.144 -3.251
H 1.849 -1.682 -0.800
C -0.604 1.368 -4.022
H 3.303 0.570 -0.851
H 4.266 -1.030 0.586
H -3.942 -0.896 0.651
H -0.060 0.461 0.205
C -1.774 0.776 -1.796
H -3.152 2.324 -1.173
N -2.930 0.961 0.360
H -3.902 0.734 -1.446
H 2.155 1.122 0.340
C 1.158 -0.923 2.206
C -3.026 1.250 -1.058
C -3.336 -0.107 1.057
C 0.169 -0.596 0.018
H -0.572 1.044 -5.050
C 2.808 -1.539 3.413
SMILES: C(=N/[C@H](Cn1cnnn1)C1CC1)/[C@@H]1CCC[C@H]2CC[C@@H]2N1